**Computed enthalpies of isomers (isolated molecules, 298.15 K)**

C4H3F4NO (±0.2 kcal/mol):

isomer: enthalpy above the lowest of these (kcal/mol)
- O=C1N[C@H](F)[C@H]1C(F)(F)F: 0.0
- O=C1N[C@H](F)[C@@H]1C(F)(F)F: 1.9

C4H10OSSi (±0.3 kcal/mol):

- C=C(C)[SiH2]OCS: 0.0
- CCC(=O)SC[SiH3]: 5.3
- CSC[SiH2]C(C)=O: 15.1
- CCOC(=S)C[SiH3]: 16.1
- C/C([SiH3])=C/[S@](C)=O: 40.5
- C[S@](=O)/C=C/C[SiH3]: 40.8

C10H13NO (±0.2 kcal/mol):

- C/N=C(\C)COc1ccccc1: 0.0
- C/N=C(/C)COc1ccccc1: 1.6

C7H10N2O (±0.5 kcal/mol):

- CCc1cc(C(C)=O)[nH]n1: 0.0
- CC(=O)Cc1cc(C)n[nH]1: 1.4
- C=C(C)c1cc(CO)[nH]n1: 18.1
- C=Cc1cc(CCO)[nH]n1: 18.4
- C=C(C)c1cc(OC)n[nH]1: 24.9
- C=CCc1cc(OC)n[nH]1: 29.4

C7H15NO2 (±0.2 kcal/mol):

- CC(C)[C@](N)(O)C[C@@H]1CO1: 0.0
- CC(C)[C@](N)(O)C[C@H]1CO1: 0.2

C7H9NO3S (±0.2 kcal/mol):

- CS[C@H](C=O)[C@H]1[C@H](C=O)N1C=O: 0.0
- CS[C@H](C=O)[C@@H]1[C@H](C=O)N1C=O: 0.9
- CS[C@H](C=O)[C@H]1[C@@H](C=O)N1C=O: 1.2
- CS[C@H](C=O)[C@@H]1[C@@H](C=O)N1C=O: 1.7

C10H18O2 (±0.2 kcal/mol):

- COC[C@H]1C=CCC[C@@H]1CCO: 0.0
- COC[C@H]1C=CCC[C@H]1CCO: 2.5

C9H10O5S (±0.2 kcal/mol):

- CS(=O)(=O)[C@H]1C(=O)OC[C@@H]1c1ccco1: 0.0
- CS(=O)(=O)[C@H]1C(=O)OC[C@H]1c1ccco1: 2.3